**Enthalpies of isomers of C8H7BrO2, calculated (gas phase, 298.15 K, ±2 kJ/mol)**

isomer: relative enthalpy (kJ/mol)
- COC(=O)c1ccccc1Br: 0
- O=C(CBr)Oc1ccccc1: 1
- CC(=O)c1ccc(O)cc1Br: 11
- O=C(/C=C/c1ccco1)CBr: 112